## Enthalpies of isomers (calculated, gas phase, 298.15 K, ±0.9 kJ/mol)

### C7H7NO4

{"isomer": "COC(=O)CC(=O)/C=C(/O)C#N", "enthalpy_above_the_lowest_of_these_kj_per_mol": 38.5}
{"isomer": "COC(=O)CC(=O)/C=C(\\O)C#N", "enthalpy_above_the_lowest_of_these_kj_per_mol": 0.0}

### C6H8F3NO2

{"isomer": "NC/C=C/C(=O)OCC(F)(F)F", "enthalpy_above_the_lowest_of_these_kj_per_mol": 0.0}
{"isomer": "NC/C=C\\C(=O)OCC(F)(F)F", "enthalpy_above_the_lowest_of_these_kj_per_mol": 8.8}